Bond dissociation enthalpies (computed, isolated molecules, 298.15 K, from a machine-learned potential, ±0.4 kcal/mol)

OCCN=CCF:

| bond | radicals formed | bond dissociation enthalpy (kcal/mol) |
| --- | --- | --- |
| C-C | [CH2]O + [CH2]N=CCF | 76.3 |
| C-N | [CH2]CO + [N]=CCF | 78.1 |
| C-H | OC[CH]N=CCF + [H] | 86.2 |
| C-H | OCCN=C[CH]F + [H] | 87.1 |
| C-C | [CH]=NCCO + [CH2]F | 90.2 |
| C-H | O[CH]CN=CCF + [H] | 95.1 |
| C-O | [OH] + [CH2]CN=CCF | 96.1 |
| C-H | OCCN=[C]CF + [H] | 97.9 |
| C-F | [CH2]C=NCCO + [F] | 98.9 |
| O-H | [O]CCN=CCF + [H] | 106.2 |

OCCN=CCS:

| bond | radicals formed | bond dissociation enthalpy (kcal/mol) |
| --- | --- | --- |
| C-S | [CH2]C=NCCO + [SH] | 63.6 |
| C-C | [CH2]O + [CH2]N=CCS | 76.5 |
| C-N | [CH2]CO + [N]=CCS | 78.1 |
| C-H | OCCN=C[CH]S + [H] | 84.3 |
| C-C | [CH]=NCCO + [CH2]S | 84.6 |
| C-H | OC[CH]N=CCS + [H] | 86.2 |
| S-H | OCCN=CC[S] + [H] | 87.7 |
| C-H | O[CH]CN=CCS + [H] | 95.0 |
| C-O | [OH] + [CH2]CN=CCS | 96.2 |
| C-H | OCCN=[C]CS + [H] | 98.3 |
| O-H | [O]CCN=CCS + [H] | 106.3 |

OCN=CCBr:

| bond | radicals formed | bond dissociation enthalpy (kcal/mol) |
| --- | --- | --- |
| C-Br | [CH2]C=NCO + [Br] | 58.5 |
| C-H | O[CH]N=CCBr + [H] | 75.6 |
| C-N | [CH2]O + [N]=CCBr | 76.1 |
| C-O | [OH] + [CH2]N=CCBr | 83.8 |
| C-H | OCN=C[CH]Br + [H] | 88.7 |
| C-C | [CH]=NCO + [CH2]Br | 89.4 |
| C-H | OCN=[C]CBr + [H] | 99.4 |
| O-H | [O]CN=CCBr + [H] | 104.1 |

OCN=CCC1CC1:

| bond | radicals formed | bond dissociation enthalpy (kcal/mol) |
| --- | --- | --- |
| C-N | [CH2]O + [N]=CCC1CC1 | 74.4 |
| C-H | O[CH]N=CCC1CC1 + [H] | 78.8 |
| C-H | OCN=C[CH]C1CC1 + [H] | 84.8 |
| C-O | [OH] + [CH2]N=CCC1CC1 | 85.3 |
| C-C | [CH2]C=NCO + [CH]1CC1 | 87.4 |
| C-C | [CH]=NCO + [CH2]C1CC1 | 87.9 |
| C-H | OCN=[C]CC1CC1 + [H] | 97.3 |
| O-H | [O]CN=CCC1CC1 + [H] | 104.2 |
| C-H | OCN=CC[C]1CC1 + [H] | 106.6 |
| C-H | OCN=CCC1[CH]C1 + [H] | 109.0 |

OCN=CCCc1ccccc1:

| bond | radicals formed | bond dissociation enthalpy (kcal/mol) |
| --- | --- | --- |
| C-C | [CH2]C=NCO + [CH2]c1ccccc1 | 66.8 |
| C-N | [CH2]O + [N]=CCCc1ccccc1 | 74.9 |
| C-H | O[CH]N=CCCc1ccccc1 + [H] | 78.9 |
| C-O | [OH] + [CH2]N=CCCc1ccccc1 | 85.6 |
| C-H | OCN=C[CH]Cc1ccccc1 + [H] | 87.4 |
| C-H | OCN=CC[CH]c1ccccc1 + [H] | 88.6 |
| C-C | [CH]=NCO + [CH2]Cc1ccccc1 | 91.5 |
| C-H | OCN=[C]CCc1ccccc1 + [H] | 96.9 |
| C-C | [CH2]CC=NCO + [c]1ccccc1 | 103.0 |
| O-H | [O]CN=CCCc1ccccc1 + [H] | 104.1 |
| C-H | OCN=CCCc1[c]cccc1 + [H] | 112.4 |
| C-H | OCN=CCCc1c[c]ccc1 + [H] | 112.5 |
| C-H | OCN=CCCc1cc[c]cc1 + [H] | 112.9 |

OCN=CCF:

| bond | radicals formed | bond dissociation enthalpy (kcal/mol) |
| --- | --- | --- |
| C-N | [CH2]O + [N]=CCF | 75.6 |
| C-H | O[CH]N=CCF + [H] | 77.0 |
| C-O | [OH] + [CH2]N=CCF | 84.5 |
| C-H | OCN=C[CH]F + [H] | 87.1 |
| C-C | [CH]=NCO + [CH2]F | 90.3 |
| C-H | OCN=[C]CF + [H] | 98.1 |
| C-F | [CH2]C=NCO + [F] | 99.1 |
| O-H | [O]CN=CCF + [H] | 104.1 |